Calculated conformers of O=C(O/C=N\O)c1n[nH]c(O)n1 (gas phase, atoms numbered as in the SMILES, hydrogens last, machine-learned potential, ±0.4 kJ/mol)

conformer: shape | ΔE (kJ/mol)
- 1: O1-C2-O3-C4 0°; C2-O3-C4-N5 -180°; C4-N5-O6-H14 180°; O1-C2-C7-N8 180°; N9-C10-O11-H16 180° | 0.00
- 2: O1-C2-O3-C4 0°; C2-O3-C4-N5 180°; C4-N5-O6-H14 -180°; O1-C2-C7-N8 0°; N9-C10-O11-H16 180° | 1.18
- 3: O1-C2-O3-C4 0°; C2-O3-C4-N5 -180°; C4-N5-O6-H14 0°; O1-C2-C7-N8 180°; N9-C10-O11-H16 180° | 4.69
- 4: O1-C2-O3-C4 0°; C2-O3-C4-N5 180°; C4-N5-O6-H14 0°; O1-C2-C7-N8 0°; N9-C10-O11-H16 180° | 5.79
- 5: O1-C2-O3-C4 -9°; C2-O3-C4-N5 -69°; C4-N5-O6-H14 177°; O1-C2-C7-N8 2°; N9-C10-O11-H16 180° | 11.75